Bonds broken and formed, calculated (gas phase, 298.15 K, bond dissociation enthalpies in kJ/mol, ±2 kJ/mol):

NC(=S)CCc1ccccc1 + Br (hydrogen bromide) → NBr + S=CCCc1ccccc1
Broken: N-C in NC(=S)CCc1ccccc1 413.4, Br-H in Br (hydrogen bromide) 364.7
Formed: N-Br in NBr 217.8, C-H in S=CCCc1ccccc1 378.5
ΔH = 778.1 - 596.3 = 181.8 kJ/mol

C#CCC(CC=O)CCCl + C (methane) → C#CCC(C)CC=O + CCCl (chloroethane)
Broken: C-C in C#CCC(CC=O)CCCl 368.9, C-H in C (methane) 438.0
Formed: C-C in C#CCC(C)CC=O 377.3, C-H in CCCl (chloroethane) 424.7
ΔH = 806.9 - 802.0 = 4.9 kJ/mol

Cc1cccc(C(=O)CC(=O)O)c1 + Cl (hydrogen chloride) → O=C(O)CC(=O)Cl + Cc1ccccc1 (toluene)
Broken: C-C in Cc1cccc(C(=O)CC(=O)O)c1 417.2, Cl-H in Cl (hydrogen chloride) 431.1
Formed: C-Cl in O=C(O)CC(=O)Cl 348.0, C-H in Cc1ccccc1 (toluene) 470.4
ΔH = 848.3 - 818.4 = 29.9 kJ/mol

Fc1ccc(CC=C=CC2CC2)cc1 + [H][H] (hydrogen) → Cc1ccc(F)cc1 + C=C=CC1CC1
Broken: C-C in Fc1ccc(CC=C=CC2CC2)cc1 274.5, H-H in [H][H] (hydrogen) 435.4
Formed: C-H in Cc1ccc(F)cc1 375.1, C-H in C=C=CC1CC1 367.7
ΔH = 709.9 - 742.8 = -32.9 kJ/mol